# Enthalpies of homolysis, calculated (gas phase, 298.15 K, ±2 kJ/mol)

## C=CC1C(=O)OCC1c1cccs1

| bond | radicals formed | enthalpy of homolysis (kJ/mol) |
| --- | --- | --- |
| C-H | C=CC1C(=O)OCC1c1cc[c]s1 + [H] (hydrogen atom) | 493 |
| C-H | C=CC1C(=O)OCC1c1c[c]cs1 + [H] (hydrogen atom) | 484 |
| C-H | C=CC1C(=O)OCC1c1[c]ccs1 + [H] (hydrogen atom) | 483 |
| C-H | [CH]=CC1C(=O)OCC1c1cccs1 + [H] (hydrogen atom) | 467 |
| C-H | C=[C]C1C(=O)OCC1c1cccs1 + [H] (hydrogen atom) | 456 |
| C-C | C=CC1[CH]COC1=O + [c]1cccs1 | 450 |
| C-H | C=CC1C(=O)O[CH]C1c1cccs1 + [H] (hydrogen atom) | 408 |
| C-C | [CH]=C (vinyl radical) + O=C1[CH]C(c2cccs2)CO1 | 403 |
| C-H | C=CC1[C](c2cccs2)COC1=O + [H] (hydrogen atom) | 350 |
| C-H | C=C[C]1C(=O)OCC1c1cccs1 + [H] (hydrogen atom) | 338 |

## C=CC1CCOC1=O

| bond | radicals formed | enthalpy of homolysis (kJ/mol) |
| --- | --- | --- |
| C-H | [CH]=CC1CCOC1=O + [H] (hydrogen atom) | 464 |
| C-H | C=[C]C1CCOC1=O + [H] (hydrogen atom) | 454 |
| C-H | C=CC1[CH]COC1=O + [H] (hydrogen atom) | 417 |
| C-H | C=CC1C[CH]OC1=O + [H] (hydrogen atom) | 407 |
| C-C | [CH]=C (vinyl radical) + O=C1[CH]CCO1 | 399 |
| C-H | C=C[C]1CCOC1=O + [H] (hydrogen atom) | 335 |

## C=CC1COC(=O)C1

| bond | radicals formed | enthalpy of homolysis (kJ/mol) |
| --- | --- | --- |
| C-H | [CH]=CC1COC(=O)C1 + [H] (hydrogen atom) | 467 |
| C-H | C=[C]C1COC(=O)C1 + [H] (hydrogen atom) | 455 |
| C-C | [CH]=C (vinyl radical) + O=C1C[CH]CO1 | 415 |
| C-H | C=CC1[CH]OC(=O)C1 + [H] (hydrogen atom) | 409 |
| C-H | C=CC1[CH]C(=O)OC1 + [H] (hydrogen atom) | 402 |
| C-H | C=C[C]1COC(=O)C1 + [H] (hydrogen atom) | 351 |

## C=CC1COC(=O)C1C(F)F

| bond | radicals formed | enthalpy of homolysis (kJ/mol) |
| --- | --- | --- |
| C-F | C=CC1COC(=O)C1[CH]F + [F] (fluorine atom) | 504 |
| C-H | [CH]=CC1COC(=O)C1C(F)F + [H] (hydrogen atom) | 470 |
| C-H | C=[C]C1COC(=O)C1C(F)F + [H] (hydrogen atom) | 456 |
| C-H | C=CC1COC(=O)C1[C](F)F + [H] (hydrogen atom) | 431 |
| C-C | [CH]=C (vinyl radical) + O=C1OC[CH]C1C(F)F | 417 |
| C-H | C=CC1[CH]OC(=O)C1C(F)F + [H] (hydrogen atom) | 410 |
| C-H | C=CC1COC(=O)[C]1C(F)F + [H] (hydrogen atom) | 402 |
| C-C | C=CC1[CH]C(=O)OC1 + F[CH]F | 375 |
| C-H | C=C[C]1COC(=O)C1C(F)F + [H] (hydrogen atom) | 353 |

## C=CC1COC(=O)C1c1ccncc1

| bond | radicals formed | enthalpy of homolysis (kJ/mol) |
| --- | --- | --- |
| C-H | C=CC1COC(=O)C1c1[c]cncc1 + [H] (hydrogen atom) | 473 |
| C-H | [CH]=CC1COC(=O)C1c1ccncc1 + [H] (hydrogen atom) | 468 |
| C-H | C=[C]C1COC(=O)C1c1ccncc1 + [H] (hydrogen atom) | 455 |
| C-H | C=CC1COC(=O)C1c1c[c]ncc1 + [H] (hydrogen atom) | 449 |
| C-C | [CH]=C (vinyl radical) + O=C1OC[CH]C1c1ccncc1 | 421 |
| C-C | C=CC1[CH]C(=O)OC1 + [c]1ccncc1 | 409 |
| C-H | C=CC1[CH]OC(=O)C1c1ccncc1 + [H] (hydrogen atom) | 409 |
| C-H | C=CC1COC(=O)[C]1c1ccncc1 + [H] (hydrogen atom) | 355 |
| C-H | C=C[C]1COC(=O)C1c1ccncc1 + [H] (hydrogen atom) | 354 |

## CC#CC1CCOC1=O

| bond | radicals formed | enthalpy of homolysis (kJ/mol) |
| --- | --- | --- |
| C-C | [CH3] (methyl radical) + [C]#CC1CCOC1=O | 529 |
| C-C | [C]#CC + O=C1[CH]CCO1 | 489 |
| C-H | CC#CC1[CH]COC1=O + [H] (hydrogen atom) | 420 |
| C-H | CC#CC1C[CH]OC1=O + [H] (hydrogen atom) | 407 |
| C-H | [CH2]C#CC1CCOC1=O + [H] (hydrogen atom) | 382 |
| C-H | CC#C[C]1CCOC1=O + [H] (hydrogen atom) | 346 |